Electron affinities of radicals, computed (isolated molecules, 298.15 K, ±0.02 eV):

radical                      anion                         electron affinity (eV)
CS(=O)[C](C=O)C=C[SiH3]      CS(=O)[C-](C=O)C=C[SiH3]      2.843
COC(=O)[CH]SCS               COC(=O)[CH-]SCS               2.079
COC(=O)CSC[S]                COC(=O)CSC[S-]                2.498
C=C[CH]C(=O)C(=CC=C)C1CO1    C=CC=C(C(=O)[CH-]C=C)C1CO1    2.178
[CH2]C(=O)C(N)(O)Cc1ccncc1   [CH2-]C(=O)C(N)(O)Cc1ccncc1   2.607
CC(=O)C([NH])(O)Cc1ccncc1    CC(=O)C([NH-])(O)Cc1ccncc1    2.189
CC(C)COc1csc(CN)c1C([NH])=O  CC(C)COc1csc(CN)c1C([NH-])=O  3.242